# Tautomers (calculated, isolated molecules, 298.15 K, ±0.5 kcal/mol)

tautomer A	tautomer B	ΔH (A to B) (kcal/mol)	ΔG (A to B) (kcal/mol)	B at equilibrium (%)
CCc1cc(-c2ccccc2)[nH]n1	CCc1cc(-c2ccccc2)n[nH]1	-0.2	-0.2	57
CCc1cc(Br)n[nH]1	CCc1cc(Br)[nH]n1	0.6	0.5	28
CCc1cc(C#N)n[nH]1	CCc1cc(C#N)[nH]n1	0.7	0.7	25
CCc1cc(C(=O)OC)[nH]n1	CCc1cc(C(=O)OC)n[nH]1	2.6	2.6	1
CCc1cc(C(=O)OC)[nH]n1	CCC1=CC(C(=O)OC)N=N1	31.0	30.8	<1
CCc1cc(C(=O)OC)[nH]n1	CCC1=CC(=C(O)OC)N=N1	32.3	32.6	<1
CCc1cc(C(C)(C)C)n[nH]1	CCc1cc(C(C)(C)C)[nH]n1	-0.1	-0.2	57
CCc1cc(C(F)(F)F)[nH]n1	CCc1cc(C(F)(F)F)n[nH]1	-1.1	-1.0	85
CCc1cc(C(F)(F)F)n[nH]1	CCc1cc(C(F)(F)F)[nH]n1	1.1	1.0	15